## Geometry, computed (isolated molecules, Å, at the energy minimum)

### CC(=O)N[C@@H]1C[C@@H](C(C)C)CO1, C9H17NO2

Rotational constants (GHz): 1.704, 0.480, 0.428

29
C9H17NO2
C -4.1860 -0.9352 -0.8805
C -2.7339 -1.1217 -1.2429
O -2.2845 -2.1986 -1.6010
N -1.9466 -0.0208 -1.1404
C -0.5812 -0.0295 -1.6490
C 0.3834 -0.7156 -0.6970
C 0.7848 0.4215 0.2397
C 2.0849 0.2012 1.0031
C 2.4550 1.4319 1.8240
C 1.9906 -1.0271 1.9000
C 0.8254 1.5889 -0.7383
O -0.1691 1.3192 -1.7351
H -4.3929 0.0386 -0.4428
H -4.4730 -1.7169 -0.1822
H -4.7840 -1.0575 -1.7814
H -2.3581 0.8863 -1.0095
H -0.5824 -0.4764 -2.6425
H 1.2567 -1.0631 -1.2541
H -0.0821 -1.5675 -0.2106
H -0.0226 0.5896 0.9602
H 2.8740 0.0292 0.2625
H 3.3855 1.2691 2.3673
H 2.5845 2.3146 1.1977
H 1.6743 1.6489 2.5560
H 2.9198 -1.1778 2.4493
H 1.7877 -1.9304 1.3267
H 1.1875 -0.9034 2.6293
H 0.5964 2.5522 -0.2870
H 1.8058 1.6505 -1.2216

### CC(=O)N[C@@H]1C[C@@H](C(F)(F)F)CO1, C7H10F3NO2

Rotational constants (GHz): 1.823, 0.439, 0.419

23
C7H10F3NO2
C 2.1286 2.2173 -1.7702
C 1.1091 1.3095 -1.1276
O -0.0257 1.6816 -0.8853
N 1.5579 0.0553 -0.8338
C 0.8294 -0.9503 -0.0815
C -0.6471 -1.0811 -0.4694
C -1.4103 -0.3874 0.6683
C -2.4235 -1.3020 1.3006
F -3.3394 -1.7135 0.4127
F -3.0845 -0.6899 2.2927
F -1.8646 -2.4023 1.8242
C -0.3171 0.0235 1.6636
O 0.8428 -0.7262 1.3084
H 2.6157 2.7991 -0.9882
H 1.6117 2.9041 -2.4325
H 2.8897 1.6709 -2.3229
H 2.5415 -0.1108 -0.9510
H 1.3718 -1.8786 -0.2431
H -0.8613 -0.6325 -1.4323
H -0.8987 -2.1388 -0.5106
H -1.9468 0.4845 0.3064
H -0.1207 1.0904 1.5770
H -0.5583 -0.2230 2.6946